Computed geometry and vibrations (gas phase, Å, at the energy minimum)

Cc1ccc(COP(=O)(O)O)cc1, C8H11O4P:

24
Cc1ccc(COP(=O)(O)O)cc1 C8H11O4P
C -3.34 -1.29 1.04
C -1.94 -1.07 0.54
C -1.71 -0.43 -0.67
C -0.41 -0.24 -1.14
C 0.68 -0.69 -0.41
C 2.08 -0.41 -0.87
O 2.65 0.73 -0.18
P 1.99 2.14 -0.46
O 1.58 2.34 -1.84
O 3.07 3.13 0.11
O 0.88 2.33 0.65
C 0.45 -1.34 0.81
C -0.84 -1.52 1.27
H -3.67 -2.31 0.82
H -4.04 -0.60 0.57
H -3.40 -1.16 2.12
H -2.55 -0.06 -1.25
H -0.24 0.29 -2.08
H 2.10 -0.22 -1.94
H 2.74 -1.24 -0.62
H 3.52 3.59 -0.61
H 0.14 1.73 0.52
H 1.29 -1.68 1.40
H -1.01 -2.02 2.22

Harmonic vibrations (cm^-1): 28, 37, 49, 60, 117, 151, 178, 197, 239, 299, 324, 375, 380, 401, 416, 452, 466, 476, 514, 595, 650, 723, 766, 795, 836, 860, 864, 932, 946, 974, 985, 993, 1022, 1042, 1054, 1058, 1066, 1081, 1134, 1205, 1237, 1251, 1274, 1318, 1330, 1354, 1406, 1419, 1446, 1497, 1502, 1509, 1556, 1623, 1664, 3042, 3080, 3109, 3132, 3142, 3172, 3178, 3188, 3194, 3802, 3867
Zero-point energy: 117.3 kcal/mol
Entropy at 298.15 K (vibrations below 60 cm^-1 counted as 60): 486.6 J/(mol K)
Rotational constants (GHz): 1.617, 0.407, 0.390

CC(=O)N[C@](O)(C1CCCCC1)[C@@H]1CCO[C@H]1NN, C13H25N3O3:

44
CC(=O)N[C@](O)(C1CCCCC1)[C@@H]1CCO[C@H]1NN C13H25N3O3
C 3.98 0.39 -0.18
C 2.73 -0.26 0.37
O 2.75 -1.40 0.82
N 1.61 0.48 0.33
C 0.34 0.01 0.88
O 0.55 -0.52 2.16
C -0.36 -1.02 -0.08
C -0.48 -2.42 0.51
C -1.30 -3.33 -0.40
C -0.71 -3.39 -1.80
C -0.58 -1.99 -2.39
C 0.25 -1.10 -1.48
C -0.50 1.26 1.11
C -1.85 1.06 1.80
C -2.54 2.36 1.44
O -2.13 2.65 0.10
C -0.86 2.04 -0.15
N 0.15 3.02 -0.51
N 0.21 4.05 0.48
H 4.68 0.54 0.65
H 3.79 1.34 -0.66
H 4.45 -0.29 -0.88
H 1.63 1.42 -0.05
H 1.26 -1.18 2.06
H -1.39 -0.66 -0.21
H 0.53 -2.84 0.64
H -0.93 -2.37 1.50
H -2.32 -2.95 -0.45
H -1.35 -4.33 0.03
H 0.28 -3.86 -1.76
H -1.33 -4.02 -2.45
H -0.13 -2.04 -3.38
H -1.58 -1.56 -2.51
H 1.26 -1.51 -1.40
H 0.35 -0.10 -1.92
H 0.10 1.92 1.74
H -2.39 0.21 1.37
H -1.74 0.90 2.87
H -3.63 2.29 1.45
H -2.22 3.16 2.11
H -0.97 1.40 -1.02
H -0.10 3.40 -1.41
H -0.56 4.70 0.36
H 1.08 4.55 0.35

Harmonic vibrations (cm^-1): 32, 54, 56, 68, 82, 91, 109, 122, 157, 170, 214, 228, 237, 250, 261, 283, 298, 303, 339, 354, 369, 425, 445, 453, 498, 508, 539, 552, 565, 627, 633, 648, 669, 716, 748, 806, 810, 846, 855, 881, 883, 910, 915, 930, 943, 950, 971, 983, 992, 1013, 1031, 1040, 1057, 1062, 1071, 1075, 1091, 1098, 1121, 1127, 1143, 1169, 1173, 1186, 1205, 1223, 1226, 1252, 1273, 1296, 1300, 1307, 1312, 1319, 1326, 1338, 1343, 1364, 1371, 1381, 1386, 1388, 1391, 1392, 1401, 1406, 1421, 1448, 1481, 1489, 1491, 1495, 1496, 1499, 1501, 1514, 1515, 1530, 1577, 1662, 1706, 2998, 3010, 3011, 3022, 3026, 3029, 3037, 3057, 3060, 3065, 3069, 3072, 3075, 3079, 3081, 3101, 3115, 3140, 3140, 3149, 3466, 3479, 3545, 3597, 3674
Zero-point energy: 246.4 kcal/mol
Entropy at 298.15 K (vibrations below 60 cm^-1 counted as 60): 588.6 J/(mol K)
Rotational constants (GHz): 0.468, 0.308, 0.243

CC(C)[C@H](F)Cc1ccc(C(F)(F)F)cc1, C12H14F4:

30
CC(C)[C@H](F)Cc1ccc(C(F)(F)F)cc1 C12H14F4
C -0.03 1.44 2.42
C 1.14 1.13 1.48
C 2.33 2.03 1.78
C 1.54 -0.33 1.60
F 2.62 -0.57 0.75
C 0.46 -1.35 1.27
C -0.23 -1.13 -0.05
C -1.59 -0.80 -0.09
C -2.23 -0.58 -1.30
C -1.52 -0.68 -2.49
C -2.21 -0.48 -3.80
F -2.70 -1.64 -4.28
F -3.25 0.36 -3.70
F -1.39 0.01 -4.74
C -0.17 -1.01 -2.47
C 0.47 -1.24 -1.25
H 0.23 1.18 3.45
H -0.25 2.51 2.39
H -0.93 0.91 2.15
H 0.82 1.29 0.45
H 2.05 3.08 1.66
H 3.16 1.81 1.12
H 2.66 1.89 2.81
H 1.90 -0.52 2.62
H -0.28 -1.36 2.07
H 0.94 -2.33 1.27
H -2.15 -0.72 0.83
H -3.28 -0.32 -1.32
H 0.39 -1.09 -3.39
H 1.52 -1.49 -1.24

Harmonic vibrations (cm^-1): 10, 29, 39, 78, 95, 119, 168, 200, 226, 232, 254, 295, 309, 355, 368, 399, 406, 414, 424, 477, 506, 579, 584, 600, 645, 674, 744, 771, 806, 847, 860, 874, 897, 932, 937, 976, 978, 996, 1034, 1039, 1057, 1092, 1129, 1145, 1176, 1183, 1203, 1208, 1210, 1228, 1248, 1302, 1336, 1341, 1353, 1359, 1364, 1387, 1406, 1419, 1429, 1450, 1479, 1495, 1502, 1513, 1523, 1561, 1628, 1669, 3029, 3032, 3033, 3047, 3055, 3101, 3104, 3110, 3126, 3138, 3178, 3201, 3210, 3215
Zero-point energy: 150.3 kcal/mol
Entropy at 298.15 K (vibrations below 60 cm^-1 counted as 60): 520.6 J/(mol K)
Rotational constants (GHz): 1.112, 0.231, 0.225

C#CC/C=C\[C@H]([SiH3])OC=C, C8H12OSi:

22
C#CC/C=C\[C@H]([SiH3])OC=C C8H12OSi
C 1.09 1.00 -3.53
C 1.28 0.27 -2.59
C 1.45 -0.62 -1.44
C 0.16 -1.28 -1.05
C -0.53 -1.03 0.07
C -0.13 -0.11 1.18
Si 0.87 -1.06 2.48
O -1.28 0.40 1.87
C -2.00 1.34 1.20
C -1.78 1.84 -0.01
H 0.93 1.64 -4.36
H 1.87 -0.05 -0.61
H 2.19 -1.38 -1.69
H -0.25 -1.98 -1.76
H -1.46 -1.56 0.24
H 0.47 0.72 0.81
H 1.18 -0.19 3.63
H 2.12 -1.50 1.84
H 0.10 -2.24 2.93
H -2.83 1.68 1.82
H -0.99 1.51 -0.66
H -2.46 2.60 -0.38

Harmonic vibrations (cm^-1): 6, 32, 93, 110, 133, 154, 175, 212, 251, 289, 319, 380, 404, 518, 559, 595, 624, 649, 651, 655, 710, 721, 837, 850, 927, 932, 935, 956, 962, 969, 988, 994, 1001, 1038, 1102, 1197, 1220, 1238, 1271, 1317, 1335, 1354, 1425, 1444, 1482, 1676, 1705, 2174, 2251, 2265, 2273, 3016, 3050, 3097, 3158, 3178, 3180, 3206, 3272, 3461
Zero-point energy: 107.2 kcal/mol
Entropy at 298.15 K (vibrations below 60 cm^-1 counted as 60): 457.6 J/(mol K)
Rotational constants (GHz): 1.396, 0.745, 0.541